Computed electron affinities of radicals (gas phase, 298.15 K, ±2 kJ/mol)

radical	anion	electron affinity (kJ/mol)
COC(=O)[CH]C=CCS	COC(=O)[CH-]C=CCS	187.2
COC(=O)CC=CC[S]	COC(=O)CC=CC[S-]	212.6
COC(=O)[CH]C=CC[N+](=O)[O-]	COC(=O)[CH-]C=CC[N+](=O)[O-]	221.2